Calculated reaction enthalpies from bond strengths (gas phase, 298.15 K, bond dissociation enthalpies in kcal/mol, from a machine-learned potential, ±0.6 kcal/mol)

C=C(c1ccc([N+](=O)[O-])cc1)C1CO1 + Br → O=[N+]([O-])c1ccc(Br)cc1 + C=CC1CO1
Broken: C-C in C=C(c1ccc([N+](=O)[O-])cc1)C1CO1 115.0, Br-H in Br 87.2
Formed: C-Br in O=[N+]([O-])c1ccc(Br)cc1 81.8, C-H in C=CC1CO1 109.5
ΔH = 202.2 - 191.3 = 10.9 kcal/mol

CN(C)c1cccc(Br)c1 + S → CS + CNc1cccc(Br)c1
Broken: C-N in CN(C)c1cccc(Br)c1 70.6, S-H in S 90.9
Formed: C-S in CS 74.4, N-H in CNc1cccc(Br)c1 89.2
ΔH = 161.5 - 163.6 = -2.1 kcal/mol

CCCN(C=O)Cc1ccc(C(F)(F)F)cc1 + [H][H] → CC + CN(C=O)Cc1ccc(C(F)(F)F)cc1
Broken: C-C in CCCN(C=O)Cc1ccc(C(F)(F)F)cc1 83.5, H-H in [H][H] 104.1
Formed: C-H in CC 101.0, C-H in CN(C=O)Cc1ccc(C(F)(F)F)cc1 94.2
ΔH = 187.6 - 195.2 = -7.6 kcal/mol